Computed deprotonation enthalpies (isolated molecules, 298.15 K, from a machine-learned potential, ±0.03 eV)

CC1C(C(=O)Nc2csc(O)c2Br)COC1(O)N(C)C:

ion formed,atom,deprotonation enthalpy (eV)
CC1C(C(=O)Nc2csc([O-])c2Br)COC1(O)N(C)C,O,13.977
CC1C(C(=O)[N-]c2csc(O)c2Br)COC1(O)N(C)C,N,14.366
CC1[C-](C(=O)Nc2csc(O)c2Br)COC1(O)N(C)C,C,15.777

CC1C(C(=O)O)CCSC1C(F)F:

ion formed,atom,deprotonation enthalpy (eV)
CC1C(C(=O)[O-])CCSC1C(F)F,O,14.495
CC1[C-](C(=O)O)CCSC1C(F)F,C,15.416